# Conformers, computed (gas phase, atoms numbered as in the SMILES, hydrogens last, from a machine-learned potential, ±0.4 kJ/mol)

## NN[C@@]12OC[C@@H]1CS[C@@H]2C[C@@H]1CC[C@@H]2CCCC[C@@H]2O1

conformer	shape	ΔE (kJ/mol)
1	H21-N1-N2-C3 -39°; N1-N2-C3-O4 -60°; S8-C9-C10-C11 63°; C9-C10-C11-C12 179°	0.00
2	H21-N1-N2-C3 -163°; N1-N2-C3-O4 -50°; S8-C9-C10-C11 176°; C9-C10-C11-C12 -60°	1.26
3	H21-N1-N2-C3 -87°; N1-N2-C3-O4 -41°; S8-C9-C10-C11 78°; C9-C10-C11-C12 -69°; hydrogen bond N1-H···O4 2.28 Å	2.11
4	H21-N1-N2-C3 -87°; N1-N2-C3-O4 -163°; S8-C9-C10-C11 68°; C9-C10-C11-C12 180°	4.46
5	H21-N1-N2-C3 -88°; N1-N2-C3-O4 -163°; S8-C9-C10-C11 67°; C9-C10-C11-C12 -179°	6.76

## NN[C@@]12OC[C@@H]1CS[C@@H]2C[C@H]1CC[C@@H]2CCCC[C@H]2O1

conformer	shape	ΔE (kJ/mol)
1	H21-N1-N2-C3 30°; N1-N2-C3-O4 -38°; S8-C9-C10-C11 -172°; C9-C10-C11-C12 -175°; C10 on C11 equatorial; C15 on C14 equatorial; C18 on C19 equatorial; C13 on C14 equatorial; O20 on C19 equatorial; hydrogen bond N1-H···O4 2.26 Å; hydrogen bond N2-H···O20 2.09 Å	0.00
2	H21-N1-N2-C3 -143°; N1-N2-C3-O4 -164°; S8-C9-C10-C11 89°; C9-C10-C11-C12 -62°; C10 on C11 equatorial; C15 on C14 equatorial; C18 on C19 equatorial; C13 on C14 equatorial; O20 on C19 equatorial	29.70
3	H21-N1-N2-C3 -160°; N1-N2-C3-O4 -52°; S8-C9-C10-C11 50°; C9-C10-C11-C12 140°; C10 on C11 equatorial; C15 on C14 equatorial; C18 on C19 equatorial; C13 on C14 equatorial; O20 on C19 equatorial	36.56
4	H21-N1-N2-C3 78°; N1-N2-C3-O4 -50°; S8-C9-C10-C11 56°; C9-C10-C11-C12 59°	37.84
5	H21-N1-N2-C3 30°; N1-N2-C3-O4 -162°; S8-C9-C10-C11 -76°; C9-C10-C11-C12 67°; C10 on C11 equatorial; C15 on C14 equatorial; C18 on C19 equatorial; C13 on C14 equatorial; O20 on C19 equatorial	40.79

## NN[C@@]12OC[C@@H]1CS[C@H]2C[C@@H]1CC[C@@H]2CCCC[C@@H]2O1

conformer	shape	ΔE (kJ/mol)
1	H21-N1-N2-C3 168°; N1-N2-C3-O4 -58°; S8-C9-C10-C11 54°; C9-C10-C11-C12 -180°; hydrogen bond N2-H···O20 2.04 Å	0.00
2	H21-N1-N2-C3 -70°; N1-N2-C3-O4 57°; S8-C9-C10-C11 -157°; C9-C10-C11-C12 178°	11.37
3	H21-N1-N2-C3 -163°; N1-N2-C3-O4 -48°; S8-C9-C10-C11 -133°; C9-C10-C11-C12 63°; hydrogen bond N2-H···O20 2.06 Å	12.51
4	H21-N1-N2-C3 86°; N1-N2-C3-O4 55°; S8-C9-C10-C11 -70°; C9-C10-C11-C12 -75°	13.90
5	H21-N1-N2-C3 86°; N1-N2-C3-O4 49°; S8-C9-C10-C11 49°; C9-C10-C11-C12 179°; hydrogen bond N1-H···O4 2.24 Å	16.11